## Electron affinities of radicals (calculated, isolated molecules, 298.15 K, ±0.5 kcal/mol)

radical            anion               electron affinity (kcal/mol)
[C]#CC1C=CC=CC=C1  [C-]#CC1C=CC=CC=C1  71.1